**Computed conformers (gas phase, atoms numbered as in the SMILES, hydrogens last, ±0.4 kJ/mol)**

**N/C=C/Cc1ccccc1**

conformer: shape | relative energy (kJ/mol)
1: H11-N1-C2-C3 18°; C2-C3-C4-C5 -116°; C3-C4-C5-C6 49° | 0.00
2: H11-N1-C2-C3 -19°; C2-C3-C4-C5 -120°; C3-C4-C5-C6 50° | 0.13
3: H11-N1-C2-C3 -146°; C2-C3-C4-C5 -119°; C3-C4-C5-C6 -115° | 0.37
4: H11-N1-C2-C3 -19°; C2-C3-C4-C5 -4°; C3-C4-C5-C6 -87° | 0.54
5: H11-N1-C2-C3 -19°; C2-C3-C4-C5 -121°; C3-C4-C5-C6 76° | 0.84

**N/C=C\Cc1ccccc1**

1: H11-N1-C2-C3 -158°; C2-C3-C4-C5 59°; C3-C4-C5-C6 -134° | 0.00
2: H11-N1-C2-C3 20°; C2-C3-C4-C5 97°; C3-C4-C5-C6 -52° | 1.90
3: H11-N1-C2-C3 19°; C2-C3-C4-C5 -135°; C3-C4-C5-C6 -131° | 3.67

**O=C/C=N\C(=O)Cc1ccco1**

1: O1-C2-C3-N4 -176°; C3-N4-C5-O6 -79°; N4-C5-C7-C8 -41°; C5-C7-C8-C9 118° | 0.00
2: O1-C2-C3-N4 178°; C3-N4-C5-O6 85°; N4-C5-C7-C8 83°; C5-C7-C8-C9 95° | 0.64